Electron affinities of radicals (computed, gas phase, 298.15 K, ±1.8 kJ/mol)

| radical | anion | electron affinity (kJ/mol) |
| --- | --- | --- |
| CC1=C[N]C(N)=N1 | Cc1c[n-]c(N)n1 | 172.7 |
| Cc1c[nH]c([NH])n1 | Cc1c[nH]c([NH-])n1 | 137.8 |
| CC1=NC(C=O)=C[N]1 | Cc1nc(C=O)c[n-]1 | 306.5 |
| CC1=NC=C[N]1 | Cc1ncc[n-]1 | 233.2 |
| FC1=C[N]C(Br)=N1 | Fc1c[n-]c(Br)n1 | 294.5 |
| FC1=C[N]C(Cl)=N1 | Fc1c[n-]c(Cl)n1 | 288.8 |
| FC1=C[N]C(S)=N1 | Fc1c[n-]c(S)n1 | 253.4 |
| Fc1c[nH]c([S])n1 | Fc1c[nH]c([S-])n1 | 246.1 |